Calculated bond strengths of N=C(CC1CCC1)OCc1ccc([N+](=O)[O-])cc1 (isolated molecules, 298.15 K, ±0.7 kcal/mol)

bond	radicals formed	bond dissociation enthalpy (kcal/mol)
C-C	N=[C]OCc1ccc([N+](=O)[O-])cc1 + [CH2]C1CCC1	94.2
C-C	[CH2]C(=N)OCc1ccc([N+](=O)[O-])cc1 + [CH]1CCC1	84.7
C-O	N=[C]CC1CCC1 + [O]Cc1ccc([N+](=O)[O-])cc1	98.0
C-O	N=C([O])CC1CCC1 + [CH2]c1ccc([N+](=O)[O-])cc1	66.6
C-C	[CH2]OC(=N)CC1CCC1 + O=[N+]([O-])c1cc[c]cc1	102.4
N-H	[N]=C(CC1CCC1)OCc1ccc([N+](=O)[O-])cc1 + hydrogen atom, [H]	98.3
C-H	N=C([CH]C1CCC1)OCc1ccc([N+](=O)[O-])cc1 + hydrogen atom, [H]	91.9
C-H	N=C(C[C]1CCC1)OCc1ccc([N+](=O)[O-])cc1 + hydrogen atom, [H]	98.6
C-H	N=C(CC1[CH]CC1)OCc1ccc([N+](=O)[O-])cc1 + hydrogen atom, [H]	100.3
C-H	N=C(CC1C[CH]C1)OCc1ccc([N+](=O)[O-])cc1 + hydrogen atom, [H]	100.1
C-H	N=C(CC1CCC1)O[CH]c1ccc([N+](=O)[O-])cc1 + hydrogen atom, [H]	86.9
C-H	N=C(CC1CCC1)OCc1[c]cc([N+](=O)[O-])cc1 + hydrogen atom, [H]	113.6
C-H	N=C(CC1CCC1)OCc1c[c]c([N+](=O)[O-])cc1 + hydrogen atom, [H]	115.4
C-N	N=C(CC1CCC1)OCc1cc[c]cc1 + O=[N+][O-]	73.1